## Dissociation curves of C=C(C)CCBr and FC(F)F (fluoroform), C···C, computed (isolated molecules, molecules kept rigid in the shapes that they have in contact, zero with the same shapes far apart, machine-learned potential, ±0.004 eV)

distance (Å): energy (eV)
3.11: -0.043
3.31: -0.123
3.51: -0.140
3.71: -0.131
3.91: -0.112
4.21: -0.082
4.51: -0.057
5.01: -0.030
5.51: -0.016
6.51: -0.004
7.51: -0.001
9.51: 0.000